Reaction enthalpies from bond strengths, computed (isolated molecules, 298.15 K, bond dissociation enthalpies in kcal/mol, ±0.5 kcal/mol):

CC=CCC(=O)O + Cl -> CC=CCCl + O=CO: ΔH 12.5 kcal/mol
  broken: C-C in CC=CCC(=O)O 77.7, Cl-H in Cl 103.0
  formed: C-Cl in CC=CCCl 69.8, C-H in O=CO 98.4